Calculated positions (Å) and forces (eV/Å, ±0.009), a distorted molecule. Atoms in the order of the SMILES, hydrogens last

COCN(C=O)C[Si](C)(C)C

Energy above the relaxed shape: 6.32 eV

atom x y z Fx Fy Fz
C1 -0.21 1.88 -2.47 1.68 2.52 -0.41
O2 -1.47 1.36 -2.26 -0.26 -1.05 4.47
C3 -1.78 1.61 -0.80 -3.08 5.37 -2.00
N4 -0.92 1.23 0.31 -17.22 -18.84 -16.94
C5 -0.34 1.94 0.89 17.17 14.55 16.55
O6 0.41 1.48 1.87 -1.19 1.70 -1.12
C7 -1.17 -0.27 0.52 7.89 1.68 -1.95
Si8 0.59 -1.29 0.78 -1.93 1.21 -1.15
C9 0.14 -2.92 0.04 2.84 2.67 -3.33
C10 1.91 -0.58 -0.26 -3.53 5.21 -2.25
C11 1.03 -1.54 2.50 1.42 1.29 1.76
H12 -0.02 1.61 -3.48 0.91 -0.58 -0.90
H13 -0.26 3.06 -2.57 0.15 -1.95 0.87
H14 0.67 1.56 -1.76 -1.89 0.46 -1.21
H15 -1.72 2.82 -0.79 -0.16 -2.48 0.13
H16 -2.95 1.44 -0.66 2.90 -0.51 -0.12
H17 -0.22 3.02 0.63 -0.54 -0.63 0.03
H18 -1.79 -0.47 1.22 -3.98 -0.68 4.85
H19 -1.48 -0.72 -0.35 -0.93 -0.24 -2.33
H20 0.96 -3.54 0.22 1.41 -1.34 0.12
H21 -0.63 -3.29 0.51 -4.53 -2.31 2.71
H22 -0.08 -2.92 -1.05 0.21 0.17 0.58
H23 1.54 -0.38 -1.38 0.56 -0.63 2.28
H24 2.76 -1.05 -0.36 4.11 -3.01 -0.35
H25 2.25 0.46 0.06 -0.73 -1.08 -0.05
H26 1.30 -0.54 2.99 -0.35 -1.60 -0.77
H27 1.82 -2.29 2.66 -0.30 0.41 -0.10
H28 0.14 -1.90 2.97 -0.63 -0.33 0.65